## Hydrogenation of the C=O bond with [H][H] by substituent, computed (gas phase, 298.15 K, ±0.6 kcal/mol)

substituent	molecule	product	reaction enthalpy (kcal/mol)
cyanomethyl	CSCC(=O)CC#N	CSCC(O)CC#N	-18.3
H	CSCC=O	CSCCO	-18.1
propargyl	C#CCC(=O)CSC	C#CCC(O)CSC	-17.3
dimethylphosphino	CSCC(=O)P(C)C	CSCC(O)P(C)C	-16.3
vinyl	C=CC(=O)CSC	C=CC(O)CSC	-13.4
2-thienyl	CSCC(=O)c1cccs1	CSCC(O)c1cccs1	-12.5
cyclopropyl	CSCC(=O)C1CC1	CSCC(O)C1CC1	-12.5